**Conformers (calculated, gas phase, atoms numbered as in the SMILES, hydrogens last, ±0.1 kcal/mol)**

CC(C)[C@H]1C=C(CO)C1

conformer,shape,relative energy (kcal/mol)
1,C1-C2-C4-C5 -170°; C5-C6-C7-O8 -120°; C6-C7-O8-H21 55°,0.00
2,C1-C2-C4-C5 -171°; C5-C6-C7-O8 -4°; C6-C7-O8-H21 -53°,0.86
3,C1-C2-C4-C5 79°; C5-C6-C7-O8 121°; C6-C7-O8-H21 -55°,0.92
4,C1-C2-C4-C5 67°; C5-C6-C7-O8 -125°; C6-C7-O8-H21 -173°,1.00
5,C1-C2-C4-C5 79°; C5-C6-C7-O8 -124°; C6-C7-O8-H21 -172°,2.09

CC(C)[C@H]1C=C(N)C1

conformer,shape,relative energy (kcal/mol)
1,C1-C2-C4-C5 66°; C5-C6-N7-H18 -153°,0.00
2,C1-C2-C4-C5 78°; C5-C6-N7-H18 -153°,1.13